Electron affinities of radicals (computed, isolated molecules, 298.15 K, ±0.6 kcal/mol):

radical: anion | electron affinity (kcal/mol)
O=C([N]c1ccccc1)c1c[nH]cn1: O=C([N-]c1ccccc1)c1c[nH]cn1 | 61.3
O=C(Nc1ccccc1)C1=C[N]C=N1: O=C(Nc1ccccc1)c1c[n-]cn1 | 79.0
O=C([N]c1ccccc1)c1c[nH]nn1: O=C([N-]c1ccccc1)c1c[nH]nn1 | 69.7
O=C(Nc1ccccc1)C1=C[N]N=N1: O=C(Nc1ccccc1)c1c[n-]nn1 | 96.4
O=C([N]c1ccccc1)c1ccc2cccnc2c1: O=C([N-]c1ccccc1)c1ccc2cccnc2c1 | 69.1